Conformers (computed, gas phase, atoms numbered as in the SMILES, hydrogens last, machine-learned potential, ±0.004 eV):

CP(C)OB(O)c1ncc[nH]1

| conformer | shape | ΔE (eV) |
| --- | --- | --- |
| 1 | C1-P2-O4-B5 -174°; P2-O4-B5-O6 8°; O4-B5-O6-H18 -180°; O4-B5-C7-N8 -179° | 0.000 |
| 2 | C1-P2-O4-B5 -51°; P2-O4-B5-O6 1°; O4-B5-O6-H18 -180°; O4-B5-C7-N8 180° | 0.034 |
| 3 | C1-P2-O4-B5 86°; P2-O4-B5-O6 168°; O4-B5-O6-H18 -2°; O4-B5-C7-N8 -5° | 0.085 |

CP(C)OB(OCN)c1cn[nH]n1

| conformer | shape | ΔE (eV) |
| --- | --- | --- |
| 1 | C1-P2-O4-B5 96°; P2-O4-B5-O6 164°; O4-B5-O6-C7 -2°; B5-O6-C7-N8 75°; O6-C7-N8-H22 -63° | 0.000 |
| 2 | C1-P2-O4-B5 -80°; P2-O4-B5-O6 8°; O4-B5-O6-C7 -177°; B5-O6-C7-N8 174°; O6-C7-N8-H22 61° | 0.044 |
| 3 | C1-P2-O4-B5 166°; P2-O4-B5-O6 -164°; O4-B5-O6-C7 3°; B5-O6-C7-N8 136°; O6-C7-N8-H22 58° | 0.045 |
| 4 | C1-P2-O4-B5 138°; P2-O4-B5-O6 29°; O4-B5-O6-C7 5°; B5-O6-C7-N8 -96°; O6-C7-N8-H22 68° | 0.159 |
| 5 | C1-P2-O4-B5 104°; P2-O4-B5-O6 164°; O4-B5-O6-C7 177°; B5-O6-C7-N8 99°; O6-C7-N8-H22 -59° | 0.196 |

CP(C)OC(=O)[C@@]12CCNC[C@H]1CSCC2

| conformer | shape | ΔE (eV) |
| --- | --- | --- |
| 1 | C1-P2-O4-C5 178°; P2-O4-C5-O6 -9°; O4-C5-C7-C8 62°; C5 on C7 axial; C16 on C7 equatorial; C13 on C12 equatorial; C5 on C7 axial; C8 on C7 equatorial; C11 on C12 equatorial | 0.000 |
| 2 | C1-P2-O4-C5 77°; P2-O4-C5-O6 -8°; O4-C5-C7-C8 59°; C5 on C7 axial; C16 on C7 equatorial; C13 on C12 equatorial; C5 on C7 axial; C8 on C7 equatorial; C11 on C12 equatorial | 0.015 |
| 3 | C1-P2-O4-C5 77°; P2-O4-C5-O6 -8°; O4-C5-C7-C8 -129°; C5 on C7 axial; C16 on C7 equatorial; C13 on C12 equatorial; C5 on C7 axial; C8 on C7 equatorial; C11 on C12 equatorial | 0.052 |
| 4 | C1-P2-O4-C5 -79°; P2-O4-C5-O6 10°; O4-C5-C7-C8 -145°; C5 on C7 axial; C16 on C7 equatorial; C13 on C12 equatorial; C5 on C7 axial; C8 on C7 equatorial; C11 on C12 equatorial | 0.056 |
| 5 | C1-P2-O4-C5 -177°; P2-O4-C5-O6 8°; O4-C5-C7-C8 -133°; C5 on C7 axial; C16 on C7 equatorial; C13 on C12 equatorial; C5 on C7 axial; C8 on C7 equatorial; C11 on C12 equatorial | 0.065 |

CP(C)OC(=O)c1nc(C(=O)O)oc1NO

| conformer | shape | ΔE (eV) |
| --- | --- | --- |
| 1 | C1-P2-O4-C5 -178°; P2-O4-C5-O6 9°; O4-C5-C7-N8 2°; N8-C9-C10-O11 -179°; C9-C10-O12-H23 0°; hydrogen bond O12-H···N8 2.17 Å; hydrogen bond N15-H···O6 2.19 Å | 0.000 |
| 2 | C1-P2-O4-C5 -177°; P2-O4-C5-O6 8°; O4-C5-C7-N8 0°; N8-C9-C10-O11 180°; C9-C10-O12-H23 1°; hydrogen bond O12-H···N8 2.18 Å; hydrogen bond N15-H···O6 2.20 Å | 0.001 |
| 3 | C1-P2-O4-C5 -178°; P2-O4-C5-O6 9°; O4-C5-C7-N8 7°; N8-C9-C10-O11 179°; C9-C10-O12-H23 0°; hydrogen bond O12-H···N8 2.18 Å; hydrogen bond O16-H···O6 1.84 Å | 0.040 |
| 4 | C1-P2-O4-C5 -178°; P2-O4-C5-O6 8°; O4-C5-C7-N8 -5°; N8-C9-C10-O11 -178°; C9-C10-O12-H23 180°; hydrogen bond O16-H···O6 1.83 Å | 0.079 |
| 5 | C1-P2-O4-C5 79°; P2-O4-C5-O6 -9°; O4-C5-C7-N8 -6°; N8-C9-C10-O11 3°; C9-C10-O12-H23 -180°; hydrogen bond O16-H···O6 1.82 Å | 0.116 |

CP(C)OC(=O)c1nnnc2nsnc12

| conformer | shape | ΔE (eV) |
| --- | --- | --- |
| 1 | C1-P2-O4-C5 175°; P2-O4-C5-O6 -5°; O4-C5-C7-N8 34° | 0.000 |
| 2 | C1-P2-O4-C5 -178°; P2-O4-C5-O6 11°; O4-C5-C7-N8 33° | 0.001 |
| 3 | C1-P2-O4-C5 178°; P2-O4-C5-O6 -9°; O4-C5-C7-N8 133° | 0.021 |
| 4 | C1-P2-O4-C5 -74°; P2-O4-C5-O6 5°; O4-C5-C7-N8 141° | 0.032 |
| 5 | C1-P2-O4-C5 147°; P2-O4-C5-O6 -164°; O4-C5-C7-N8 54° | 0.098 |

CP(C)O[C@@H](CC(=O)c1c(F)nnc2nn[nH]c12)c1nc(Cl)ns1

| conformer | shape | ΔE (eV) |
| --- | --- | --- |
| 1 | C1-P2-O4-C5 -124°; P2-O4-C5-C6 128°; O4-C5-C6-C7 -72°; C5-C6-C7-O8 -7°; C6-C7-C9-C10 0° | 0.000 |
| 2 | C1-P2-O4-C5 96°; P2-O4-C5-C6 118°; O4-C5-C6-C7 54°; C5-C6-C7-O8 91°; C6-C7-C9-C10 -8° | 0.024 |
| 3 | C1-P2-O4-C5 129°; P2-O4-C5-C6 134°; O4-C5-C6-C7 53°; C5-C6-C7-O8 87°; C6-C7-C9-C10 -11° | 0.037 |
| 4 | C1-P2-O4-C5 158°; P2-O4-C5-C6 141°; O4-C5-C6-C7 174°; C5-C6-C7-O8 -116°; C6-C7-C9-C10 20° | 0.051 |